Conformers (calculated, gas phase, atoms numbered as in the SMILES, hydrogens last, ±0.1 kcal/mol)

O/N=C/c1ccc(Cc2ccnc(NO)c2)cc1

| conformer | shape | energy above the lowest (kcal/mol) |
| --- | --- | --- |
| 1 | H19-O1-N2-C3 180°; N2-C3-C4-C5 0°; C6-C7-C8-C9 62°; C7-C8-C9-C10 58°; N12-C13-N14-O15 151° | 0.00 |
| 2 | H19-O1-N2-C3 -180°; N2-C3-C4-C5 0°; C6-C7-C8-C9 114°; C7-C8-C9-C10 -55°; N12-C13-N14-O15 151° | 0.01 |
| 3 | H19-O1-N2-C3 180°; N2-C3-C4-C5 0°; C6-C7-C8-C9 114°; C7-C8-C9-C10 -66°; N12-C13-N14-O15 151° | 0.02 |
| 4 | H19-O1-N2-C3 180°; N2-C3-C4-C5 179°; C6-C7-C8-C9 61°; C7-C8-C9-C10 55°; N12-C13-N14-O15 151° | 0.06 |
| 5 | H19-O1-N2-C3 180°; N2-C3-C4-C5 0°; C6-C7-C8-C9 110°; C7-C8-C9-C10 112°; N12-C13-N14-O15 152° | 0.16 |

O/N=C\c1ccc(Cc2ccnc(NO)c2)cc1

| conformer | shape | energy above the lowest (kcal/mol) |
| --- | --- | --- |
| 1 | H19-O1-N2-C3 -180°; N2-C3-C4-C5 -1°; C6-C7-C8-C9 -124°; C7-C8-C9-C10 54°; N12-C13-N14-O15 -151° | 0.00 |
| 2 | H19-O1-N2-C3 180°; N2-C3-C4-C5 179°; C6-C7-C8-C9 113°; C7-C8-C9-C10 -60°; N12-C13-N14-O15 152° | 0.09 |
| 3 | H19-O1-N2-C3 -180°; N2-C3-C4-C5 2°; C6-C7-C8-C9 69°; C7-C8-C9-C10 67°; N12-C13-N14-O15 -152° | 0.13 |
| 4 | H19-O1-N2-C3 179°; N2-C3-C4-C5 2°; C6-C7-C8-C9 68°; C7-C8-C9-C10 59°; N12-C13-N14-O15 151° | 0.15 |
| 5 | H19-O1-N2-C3 179°; N2-C3-C4-C5 1°; C6-C7-C8-C9 -114°; C7-C8-C9-C10 -124°; N12-C13-N14-O15 152° | 0.27 |